Isomers, calculated (isolated molecules, 298.15 K)

C10H11F3NO2P (±3 kJ/mol):

isomer	ΔH relative to the lowest isomer listed (kJ/mol)
CP(C)N(C(=O)O)c1ccc(C(F)(F)F)cc1	0.0
CP(C)c1cc(OC(F)(F)F)ccc1/C=N/O	264.0

C3H7NO5S (±1.9 kJ/mol):

isomer	ΔH relative to the lowest isomer listed (kJ/mol)
O=C(O)CS(=O)(=O)NCO	0.0
O=C(O)CNS(=O)(=O)CO	23.6
CON(C(=O)O)S(C)(=O)=O	176.7

C8H12BNO2 (±2 kJ/mol):

isomer	ΔH relative to the lowest isomer listed (kJ/mol)
N[C@H](Cc1ccccc1)B(O)O	0.0
N#CC[C@H]1CCC=C[C@H]1B(O)O	50.5
C=C[C@H](C#N)C[C@@H](C=C)B(O)O	141.3

C9H14N2O4 (±1 kJ/mol):

isomer	ΔH relative to the lowest isomer listed (kJ/mol)
O=C(C1OCCO1)[C@H]1CCN[C@@H]1/C=N/O	0.0
O=C(C1OCCO1)[C@H]1CCN[C@@H]1/C=N\O	3.5
O=C(C1OCCO1)[C@H]1CCN[C@H]1/C=N/O	7.9
O=C(C1OCCO1)[C@H]1CCN[C@H]1/C=N\O	8.7

C3H7NOS (±0.7 kJ/mol):

isomer	ΔH relative to the lowest isomer listed (kJ/mol)
OC/C=N/CS	0.0
OC/C=N\CS	24.1

C10H20N6O3 (±1.2 kJ/mol):

isomer	ΔH relative to the lowest isomer listed (kJ/mol)
CN[C@](N)(NO)c1nc([C@](O)(CN)CO)ncc1C	0.0
CN[C@](N)(NO)c1nc([C@@](O)(CN)CO)ncc1C	4.6

C5H14N2O2S (±1.9 kJ/mol):

isomer	ΔH relative to the lowest isomer listed (kJ/mol)
CC(C)CNS(=O)(=O)CN	0.0
CS(=O)(=O)C[C@H](N)CCN	19.2
CCNS(=O)(=O)CN(C)C	61.1

C18H19FN4O (±1.4 kJ/mol):

isomer	ΔH relative to the lowest isomer listed (kJ/mol)
O=C(Nc1cc(F)nc(/N=C/C2CCCCC2)n1)c1ccccc1	0.0
O=C(Nc1cc(F)nc(/N=C\C2CCCCC2)n1)c1ccccc1	6.6